## Computed effects of one substituent (isolated molecules, 298.15 K, ±2 kJ/mol)

### Bond dissociation enthalpy

substituent: molecule, product, bond dissociation enthalpy (kJ/mol)
4-fluorophenyl: O=CC(CCO)Cc1ccc(F)cc1, O=CC([CH]c1ccc(F)cc1)CCO + [H], 369
formyl: O=CCC(C=O)CCO, O=C[CH]C(C=O)CCO + [H], 381
hydroxy: O=CC(CO)CCO, O=CC([CH]O)CCO + [H], 398
cyclopropyl: O=CC(CCO)CC1CC1, O=CC([CH]C1CC1)CCO + [H], 405
tert-butyl: CC(C)(C)CC(C=O)CCO, CC(C)(C)[CH]C(C=O)CCO + [H], 408
cyclobutyl: O=CC(CCO)CC1CCC1, O=CC([CH]C1CCC1)CCO + [H], 413
trifluoromethoxy: O=CC(CCO)COC(F)(F)F, O=CC([CH]OC(F)(F)F)CCO + [H], 414
H: CC(C=O)CCO, [CH2]C(C=O)CCO + [H], 425

H: CCCCC=[N+]=[N-], [CH2]CC + [CH2]C=[N+]=[N-], 297
isopropyl: CC(C)CCCCC=[N+]=[N-], [CH2]CCC(C)C + [CH2]C=[N+]=[N-], 298
carboxy: [N-]=[N+]=CCCCCC(=O)O, [CH2]C=[N+]=[N-] + [CH2]CCC(=O)O, 298
methylthio: CSCCCCC=[N+]=[N-], [CH2]CCSC + [CH2]C=[N+]=[N-], 298
bromo: [N-]=[N+]=CCCCCBr, [CH2]C=[N+]=[N-] + [CH2]CCBr, 298
methoxycarbonyl: COC(=O)CCCCC=[N+]=[N-], [CH2]CCC(=O)OC + [CH2]C=[N+]=[N-], 298
chloro: [N-]=[N+]=CCCCCCl, [CH2]C=[N+]=[N-] + [CH2]CCCl, 299
acetoxy: CC(=O)OCCCCC=[N+]=[N-], [CH2]CCOC(C)=O + [CH2]C=[N+]=[N-], 300

### Hydrolysis of the C(=O)-N bond with O

substituent: molecule, product, reaction enthalpy (kJ/mol)
methyl: CCC(=O)Nc1cccc(S(C)(=O)=O)c1, CCC(=O)O + CS(=O)(=O)c1cccc(N)c1, 4
hydroxymethyl: CS(=O)(=O)c1cccc(NC(=O)CCO)c1, CS(=O)(=O)c1cccc(N)c1 + O=C(O)CCO, 6
vinyl: C=CCC(=O)Nc1cccc(S(C)(=O)=O)c1, C=CCC(=O)O + CS(=O)(=O)c1cccc(N)c1, 11
acetyl: CC(=O)CC(=O)Nc1cccc(S(C)(=O)=O)c1, CC(=O)CC(=O)O + CS(=O)(=O)c1cccc(N)c1, 18
methylthio: CSCC(=O)Nc1cccc(S(C)(=O)=O)c1, CS(=O)(=O)c1cccc(N)c1 + CSCC(=O)O, 19
bromo: CS(=O)(=O)c1cccc(NC(=O)CBr)c1, CS(=O)(=O)c1cccc(N)c1 + O=C(O)CBr, 20
chloro: CS(=O)(=O)c1cccc(NC(=O)CCl)c1, CS(=O)(=O)c1cccc(N)c1 + O=C(O)CCl, 21
methoxy: COCC(=O)Nc1cccc(S(C)(=O)=O)c1, COCC(=O)O + CS(=O)(=O)c1cccc(N)c1, 23